**Deprotonation enthalpies, calculated (gas phase, 298.15 K, from a machine-learned potential, ±2 kJ/mol)**

**CCCNC(=O)CC#N**

| ion formed | atom | deprotonation enthalpy (kJ/mol) |
| --- | --- | --- |
| CCCNC(=O)[CH-]C#N | C | 1443.1 |
| CCC[N-]C(=O)CC#N | N | 1457.0 |

**CCCNC(=O)CC(=O)OC**

| ion formed | atom | deprotonation enthalpy (kJ/mol) |
| --- | --- | --- |
| CCCNC(=O)[CH-]C(=O)OC | C | 1444.0 |
| CCC[N-]C(=O)CC(=O)OC | N | 1488.0 |

**CCCNC(=O)CC(C)=O**

| ion formed | atom | deprotonation enthalpy (kJ/mol) |
| --- | --- | --- |
| CCCNC(=O)[CH-]C(C)=O | C | 1426.8 |
| [CH2-]C(=O)CC(=O)NCCC | C | 1470.2 |
| CCC[N-]C(=O)CC(C)=O | N | 1476.4 |

**CCCNC(=O)CC(C)C**

| ion formed | atom | deprotonation enthalpy (kJ/mol) |
| --- | --- | --- |
| CCC[N-]C(=O)CC(C)C | N | 1501.9 |
| CCCNC(=O)[CH-]C(C)C | C | 1570.1 |

**CCCNC(=O)CC(N)=O**

| ion formed | atom | deprotonation enthalpy (kJ/mol) |
| --- | --- | --- |
| CCC[N-]C(=O)CC(N)=O | N | 1452.9 |
| CCCNC(=O)CC([NH-])=O | N | 1453.8 |
| CCCNC(=O)[CH-]C(N)=O | C | 1460.4 |

**CCCNC(=O)CCC**

| ion formed | atom | deprotonation enthalpy (kJ/mol) |
| --- | --- | --- |
| CCC[N-]C(=O)CCC | N | 1502.6 |
| CC[CH-]C(=O)NCCC | C | 1577.6 |